## Computed conformers (isolated molecules, atoms numbered as in the SMILES, hydrogens last, machine-learned potential, ±0.4 kJ/mol)

### CN([C@@H]1OCNCC[C@@H]2CCO[C@H]21)[C@@]12CCC[C@@H](C(F)F)[C@H]1NC2

| conformer | shape | ΔE (kJ/mol) |
| --- | --- | --- |
| 1 | C1-N2-C3-O4 50°; C1-N2-C14-C15 64°; C17-C18-C19-F20 34° | 0.0 |
| 2 | C1-N2-C3-O4 70°; C1-N2-C14-C15 14°; C17-C18-C19-F20 -56° | 3.7 |
| 3 | C1-N2-C3-O4 59°; C1-N2-C14-C15 166°; C17-C18-C19-F20 33° | 9.1 |
| 4 | C1-N2-C3-O4 59°; C1-N2-C14-C15 165°; C17-C18-C19-F20 24° | 9.4 |
| 5 | C1-N2-C3-O4 52°; C1-N2-C14-C15 68°; C17-C18-C19-F20 -79° | 9.6 |

### CN([C@@H]1S[C@@H](Cl)O[C@@H]1C=O)[C@@]1([N+](=O)[O-])CCNC1

| conformer | shape | ΔE (kJ/mol) |
| --- | --- | --- |
| 1 | C1-N2-C3-S4 38°; O7-C8-C9-O10 166°; C1-N2-C11-N12 -67°; N2-C11-N12-O13 152° | 0.0 |
| 2 | C1-N2-C3-S4 42°; O7-C8-C9-O10 164°; C1-N2-C11-N12 -65°; N2-C11-N12-O13 106° | 4.2 |
| 3 | C1-N2-C3-S4 46°; O7-C8-C9-O10 -5°; C1-N2-C11-N12 -71°; N2-C11-N12-O13 -69° | 14.0 |
| 4 | C1-N2-C3-S4 51°; O7-C8-C9-O10 -2°; C1-N2-C11-N12 146°; N2-C11-N12-O13 112° | 23.3 |

### CN([C@@H]1S[C@@H](Cl)O[C@H]1C=O)[C@@]1([N+](=O)[O-])CCNC1

| conformer | shape | ΔE (kJ/mol) |
| --- | --- | --- |
| 1 | C1-N2-C3-S4 53°; O7-C8-C9-O10 155°; C1-N2-C11-N12 -70°; N2-C11-N12-O13 -85° | 0.0 |
| 2 | C1-N2-C3-S4 75°; O7-C8-C9-O10 147°; C1-N2-C11-N12 63°; N2-C11-N12-O13 60° | 1.3 |
| 3 | C1-N2-C3-S4 71°; O7-C8-C9-O10 145°; C1-N2-C11-N12 71°; N2-C11-N12-O13 90° | 5.4 |
| 4 | C1-N2-C3-S4 62°; O7-C8-C9-O10 151°; C1-N2-C11-N12 85°; N2-C11-N12-O13 -103° | 16.0 |
| 5 | C1-N2-C3-S4 -71°; O7-C8-C9-O10 157°; C1-N2-C11-N12 74°; N2-C11-N12-O13 -66° | 18.7 |

### CN(/C=C\c1nn[nH]n1)c1nnns1

| conformer | shape | ΔE (kJ/mol) |
| --- | --- | --- |
| 1 | C1-N2-C3-C4 34°; C3-C4-C5-N6 19°; C1-N2-C10-N11 -1° | 0.0 |
| 2 | C1-N2-C3-C4 38°; C3-C4-C5-N6 -168°; C1-N2-C10-N11 -2° | 1.4 |
| 3 | C1-N2-C3-C4 36°; C3-C4-C5-N6 -167°; C1-N2-C10-N11 177° | 2.5 |
| 4 | C1-N2-C3-C4 135°; C3-C4-C5-N6 165°; C1-N2-C10-N11 -8° | 4.1 |
| 5 | C1-N2-C3-C4 -136°; C3-C4-C5-N6 20°; C1-N2-C10-N11 7° | 5.4 |